Bond dissociation enthalpies, calculated (isolated molecules, 298.15 K, some bonds left out, ±2 kJ/mol):

O=C(CCO)C(=O)Cc1ccco1:

| bond | radicals formed | bond dissociation enthalpy (kJ/mol) |
| --- | --- | --- |
| C-H | O=C(CCO)C(=O)Cc1[c]cco1 + [H] | 503.2 |
| C-H | O=C(CCO)C(=O)Cc1cc[c]o1 + [H] | 502.6 |
| C-H | O=C(CCO)C(=O)Cc1c[c]co1 + [H] | 502.5 |
| O-H | [O]CCC(=O)C(=O)Cc1ccco1 + [H] | 449.2 |
| C-C | [CH2]C(=O)C(=O)CCO + [c]1ccco1 | 433.8 |
| C-O | [CH2]CC(=O)C(=O)Cc1ccco1 + [OH] | 399.1 |
| C-H | O=C(C[CH]O)C(=O)Cc1ccco1 + [H] | 391.1 |
| C-H | O=C([CH]CO)C(=O)Cc1ccco1 + [H] | 384.8 |
| C-C | O=[C]C(=O)Cc1ccco1 + [CH2]CO | 357.9 |
| C-C | [CH2]C(=O)C(=O)Cc1ccco1 + [CH2]O | 340.2 |
| C-H | O=C([CH]c1ccco1)C(=O)CCO + [H] | 328.2 |
| C-C | O=[C]CCO + O=[C]Cc1ccco1 | 312.8 |
| C-C | O=[C]C(=O)CCO + [CH2]c1ccco1 | 282.5 |

CC(C)C1CC1N(C)C:

| bond | radicals formed | bond dissociation enthalpy (kJ/mol) |
| --- | --- | --- |
| C-H | CC(C)C1[CH]C1N(C)C + [H] | 458.1 |
| C-H | CC(C)[C]1CC1N(C)C + [H] | 450.2 |
| C-H | [CH2]C(C)C1CC1N(C)C + [H] | 425.9 |
| C-H | CC(C)C1C[C]1N(C)C + [H] | 413.3 |
| C-C | C[CH]C + CN(C)C1[CH]C1 | 411.2 |
| C-H | C[C](C)C1CC1N(C)C + [H] | 401.7 |
| C-H | [CH2]N(C)C1CC1C(C)C + [H] | 396.7 |
| C-N | CC(C)C1[CH]C1 + C[N]C | 378.3 |
| C-C | [CH3] + C[CH]C1CC1N(C)C | 364.0 |
| C-N | C[N]C1CC1C(C)C + [CH3] | 319.1 |

O=C(C=CCF)CO:

| bond | radicals formed | bond dissociation enthalpy (kJ/mol) |
| --- | --- | --- |
| C-H | O=C([C]=CCF)CO + [H] | 465.5 |
| C-H | O=C(C=[C]CF)CO + [H] | 462.7 |
| O-H | [O]CC(=O)C=CCF + [H] | 454.8 |
| C-C | [CH]=CC(=O)CO + [CH2]F | 430.3 |
| C-C | O=[C]CO + [CH]=CCF | 418.3 |
| C-F | [CH2]C=CC(=O)CO + [F] | 394.4 |
| C-O | [CH2]C(=O)C=CCF + [OH] | 375.8 |
| C-C | O=[C]C=CCF + [CH2]O | 346.7 |
| C-H | O=C(C=C[CH]F)CO + [H] | 339.1 |
| C-H | O=C([CH]O)C=CCF + [H] | 333.1 |

OB(O)c1nnsn1:

| bond | radicals formed | bond dissociation enthalpy (kJ/mol) |
| --- | --- | --- |
| B-O | [OH] + O[B]c1nnsn1 | 615.8 |
| C-B | O[B]O + [c]1nnsn1 | 494.0 |
| O-H | [O]B(O)c1nnsn1 + [H] | 473.8 |

CC1COC(Cl)C1:

| bond | radicals formed | bond dissociation enthalpy (kJ/mol) |
| --- | --- | --- |
| C-H | [CH2]C1COC(Cl)C1 + [H] | 424.8 |
| C-H | CC1[CH]C(Cl)OC1 + [H] | 408.7 |
| C-H | C[C]1COC(Cl)C1 + [H] | 403.7 |
| C-H | CC1CO[C](Cl)C1 + [H] | 402.5 |
| C-H | CC1[CH]OC(Cl)C1 + [H] | 401.5 |
| C-C | [CH3] + ClC1C[CH]CO1 | 369.0 |
| C-Cl | CC1C[CH]OC1 + [Cl] | 350.0 |

COC(=O)c1cc(NN)ncc1Nc1nnco1:

| bond | radicals formed | bond dissociation enthalpy (kJ/mol) |
| --- | --- | --- |
| C-H | COC(=O)c1cc(NN)ncc1Nc1nn[c]o1 + [H] | 505.2 |
| C-H | COC(=O)c1[c]c(NN)ncc1Nc1nnco1 + [H] | 475.6 |
| C-C | CO[C]=O + NNc1c[c]c(Nc2nnco2)cn1 | 459.7 |
| C-H | COC(=O)c1cc(NN)n[c]c1Nc1nnco1 + [H] | 458.2 |
| C-O | C[O] + NNc1cc([C]=O)c(Nc2nnco2)cn1 | 427.1 |
| C-N | COC(=O)c1cc(NN)ncc1[NH] + [c]1nnco1 | 423.5 |
| C-H | [CH2]OC(=O)c1cc(NN)ncc1Nc1nnco1 + [H] | 417.3 |
| C-N | COC(=O)c1[c]cnc(NN)c1 + [NH]c1nnco1 | 393.5 |
| N-H | COC(=O)c1cc(NN)ncc1[N]c1nnco1 + [H] | 372.3 |
| C-N | COC(=O)c1c[c]ncc1Nc1nnco1 + [NH]N | 356.7 |
| N-H | COC(=O)c1cc(N[NH])ncc1Nc1nnco1 + [H] | 336.5 |
| N-H | COC(=O)c1cc([N]N)ncc1Nc1nnco1 + [H] | 302.4 |
| N-N | COC(=O)c1cc([NH])ncc1Nc1nnco1 + [NH2] | 231.2 |

CCC1CC(Cc2ccccc2)CCC1=O:

| bond | radicals formed | bond dissociation enthalpy (kJ/mol) |
| --- | --- | --- |
| C-H | CCC1CC(Cc2cc[c]cc2)CCC1=O + [H] | 472.5 |
| C-H | CCC1CC(Cc2c[c]ccc2)CCC1=O + [H] | 470.6 |
| C-H | CCC1CC(Cc2[c]cccc2)CCC1=O + [H] | 470.0 |
| C-C | [CH2]C1CCC(=O)C(CC)C1 + [c]1ccccc1 | 433.4 |
| C-H | [CH2]CC1CC(Cc2ccccc2)CCC1=O + [H] | 424.5 |
| C-H | CCC1[CH]C(Cc2ccccc2)CCC1=O + [H] | 414.5 |
| C-H | CCC1CC(Cc2ccccc2)[CH]CC1=O + [H] | 414.3 |
| C-H | C[CH]C1CC(Cc2ccccc2)CCC1=O + [H] | 413.6 |
| C-H | CCC1C[C](Cc2ccccc2)CCC1=O + [H] | 408.8 |
| C-H | CCC1CC(Cc2ccccc2)C[CH]C1=O + [H] | 387.7 |
| C-C | [CH3] + [CH2]C1CC(Cc2ccccc2)CCC1=O | 375.3 |
| C-H | CCC1CC([CH]c2ccccc2)CCC1=O + [H] | 371.9 |
| C-H | CC[C]1CC(Cc2ccccc2)CCC1=O + [H] | 366.7 |
| C-C | [CH2]C + O=C1[CH]CC(Cc2ccccc2)CC1 | 336.0 |
| C-C | CCC1C[CH]CCC1=O + [CH2]c1ccccc1 | 324.4 |

CN(C)CNC(=O)NCCl:

| bond | radicals formed | bond dissociation enthalpy (kJ/mol) |
| --- | --- | --- |
| N-H | CN(C)CNC(=O)[N]CCl + [H] | 445.7 |
| N-H | CN(C)C[N]C(=O)NCCl + [H] | 442.0 |
| C-N | CN(C)C[NH] + O=[C]NCCl | 412.1 |
| C-N | CN(C)CN[C]=O + [NH]CCl | 399.6 |
| C-H | CN(C)CNC(=O)N[CH]Cl + [H] | 396.9 |
| C-H | [CH2]N(C)CNC(=O)NCCl + [H] | 396.7 |
| C-H | CN(C)[CH]NC(=O)NCCl + [H] | 388.1 |
| C-N | CN(C)CNC([NH])=O + [CH2]Cl | 385.0 |
| C-N | [CH2]N(C)C + [NH]C(=O)NCCl | 370.4 |
| C-N | [CH3] + C[N]CNC(=O)NCCl | 342.8 |
| C-Cl | [CH2]NC(=O)NCN(C)C + [Cl] | 331.2 |
| C-N | C[N]C + [CH2]NC(=O)NCCl | 328.1 |